## Bonds broken and formed, calculated (isolated molecules, 298.15 K, bond dissociation enthalpies in kJ/mol, machine-learned potential, ±2 kJ/mol)

C=C(C)c1ccc(C(=O)O)s1 + S -> CS + C=Cc1ccc(C(=O)O)s1: ΔH 29.2 kJ/mol
  broken: C-C in C=C(C)c1ccc(C(=O)O)s1 380.2, S-H in S 380.5
  formed: C-S in CS 311.1, C-H in C=Cc1ccc(C(=O)O)s1 420.4

C=C(C)c1ccc(C(N)=O)s1 + BrBr -> NC(=O)c1ccc(Br)s1 + C=C(C)Br: ΔH 13.1 kJ/mol
  broken: C-C in C=C(C)c1ccc(C(N)=O)s1 500.1, Br-Br in BrBr 192.5
  formed: C-Br in NC(=O)c1ccc(Br)s1 348.9, C-Br in C=C(C)Br 330.6

C=Cc1ccc(C(C)=O)s1 + CCl -> C + C=Cc1sc(C(C)=O)cc1Cl: ΔH -15.9 kJ/mol
  broken: H-C in C=Cc1ccc(C(C)=O)s1 483.9, C-Cl in CCl 349.7
  formed: H-C in C 438.0, C-Cl in C=Cc1sc(C(C)=O)cc1Cl 411.5

C=Cc1ccc(CC)s1 + BrBr -> C=Cc1ccc(C(C)Br)s1 + Br: ΔH -50.7 kJ/mol
  broken: C-H in C=Cc1ccc(CC)s1 341.7, Br-Br in BrBr 192.5
  formed: C-Br in C=Cc1ccc(C(C)Br)s1 220.2, H-Br in Br 364.7

CC(=O)Cc1ccc(Cc2ccccc2)s1 + O -> CO + O=CCc1ccc(Cc2ccccc2)s1: ΔH 94.0 kJ/mol
  broken: C-C in CC(=O)Cc1ccc(Cc2ccccc2)s1 356.4, O-H in O 496.4
  formed: C-O in CO 384.1, C-H in O=CCc1ccc(Cc2ccccc2)s1 374.7